Calculated reaction enthalpies from bond strengths (gas phase, 298.15 K, bond dissociation enthalpies in kcal/mol, from a machine-learned potential, ±0.5 kcal/mol):

CCNC(=O)CC=O + F (hydrogen fluoride) → CF (fluoromethane) + CNC(=O)CC=O; broken C-C in CCNC(=O)CC=O 83.3, F-H in F (hydrogen fluoride) 136.3; formed C-F in CF (fluoromethane) 110.3, C-H in CNC(=O)CC=O 93.5; ΔH 219.6 - 203.8 = 15.8 kcal/mol

CCCCCCC(C)=O + OO (hydrogen peroxide) → O (water) + CCCC(O)CCC(C)=O; broken H-C in CCCCCCC(C)=O 99.0, O-O in OO (hydrogen peroxide) 50.1; formed H-O in O (water) 118.6, C-O in CCCC(O)CCC(C)=O 97.3; ΔH 149.1 - 215.9 = -66.8 kcal/mol